Distorted molecules, calculated positions (Å) and forces (meV/Å, ±9). Atoms in the order of the SMILES, hydrogens last

# NC(=O)/C=C/C=C/c1ccncc1

Energy above the relaxed shape: 5621 meV

atom x y z Fx Fy Fz
N1 -3.648 -2.199 -3.262 -461 -1514 5038
C2 -3.092 -2.133 -1.796 4658 10750 -15502
O3 -3.382 -2.873 -1.089 -5147 -11574 12523
C4 -1.939 -1.156 -1.738 -785 67 3188
C5 -1.370 -0.944 -0.424 -873 2066 -11265
C6 -0.224 -0.214 -0.399 1014 -174 7541
C7 0.262 -0.133 0.938 4214 4886 -6650
C8 1.462 0.865 1.225 -3026 -3896 3946
C9 1.806 0.782 2.670 1025 2625 -5665
C10 2.813 1.639 2.914 4721 1929 5401
N11 3.605 2.517 2.145 -2588 -1762 -906
C12 3.181 2.495 0.885 -1625 -1443 649
C13 2.120 1.702 0.391 -1264 -750 -2398
H14 -4.452 -2.884 -3.349 1764 1742 -642
H15 -3.182 -1.581 -3.855 -278 502 -1684
H16 -1.727 -0.675 -2.673 546 503 55
H17 -1.730 -1.641 0.101 -2248 -4576 5491
H18 0.065 0.381 -1.174 1019 1199 -1930
H19 -0.238 -0.553 1.695 -1485 -1682 2745
H20 1.312 0.144 3.298 -847 -1224 1654
H21 3.335 1.736 4.006 -1829 -652 -2262
H22 3.567 3.087 0.160 1862 2039 -1591
H23 1.696 1.607 -0.718 1634 938 2264

Bond to hydrogen, length, relaxed length, force on H away from its neighbour:
N1–H14 1.060 1.003 -2411
N1–H15 0.975 1.002 1209
C4–H16 1.073 1.084 286
C5–H17 0.944 1.085 7290
C6–H18 1.019 1.083 2457
C7–H19 1.000 1.084 3528
C9–H20 1.022 1.081 2189
C10–H21 1.214 1.082 -2873
C12–H22 1.012 1.082 3041
C13–H23 1.191 1.081 -2764

# O=P(O)(O)O/C=C/Br

Energy above the relaxed shape: 91 meV

atom x y z Fx Fy Fz
O1 1.307 -1.090 1.349 66 -254 -182
P2 1.094 0.210 0.741 -689 849 1218
O3 1.301 1.449 1.721 0 -481 -18
O4 1.957 0.575 -0.504 445 -81 -307
O5 -0.397 0.519 0.252 285 -927 -189
C6 -1.063 -0.520 -0.400 -665 408 -731
C7 -2.011 -0.177 -1.280 228 -1460 321
Br8 -3.036 -1.522 -2.188 483 607 428
H9 1.055 1.214 2.631 144 95 -521
H10 2.788 0.080 -0.522 -251 160 -7
H11 -0.813 -1.555 -0.183 192 344 230
H12 -2.270 0.824 -1.498 -237 742 -244

Bond to hydrogen, length, relaxed length, force on H away from its neighbour:
O3–H9 0.972 0.960 -547
O4–H10 0.967 0.960 -297
C6–H11 1.087 1.081 -238
C7–H12 1.057 1.078 811